Deprotonation enthalpies (calculated, isolated molecules, 298.15 K, ±1.9 kJ/mol):

CC(=O)C1COO1:

{"ion_formed": "[CH2-]C(=O)C1COO1", "atom": "C", "deprotonation_enthalpy_kj_per_mol": 1490}
{"ion_formed": "CC(=O)[C-]1COO1", "atom": "C", "deprotonation_enthalpy_kj_per_mol": 1513}

CC(=O)CC1COO1:

{"ion_formed": "CC(=O)[CH-]C1COO1", "atom": "C", "deprotonation_enthalpy_kj_per_mol": 1472}
{"ion_formed": "[CH2-]C(=O)CC1COO1", "atom": "C", "deprotonation_enthalpy_kj_per_mol": 1491}